Geometry, calculated (isolated molecules, Å, at the energy minimum)

10
C3H3ClN2S
C -0.095 0.003 0.445
H -1.165 -0.146 2.156
H 0.208 -1.094 2.087
H -1.714 1.418 -0.045
Cl 2.150 -0.792 -2.552
N 0.958 -0.606 -0.197
N -0.227 -0.232 1.805
S -0.239 0.857 -1.933
C -0.860 0.829 -0.330
C 0.983 -0.236 -1.436

Structure: Nc1csc(Cl)n1

26
C10H16
C -0.063 -0.981 -2.188
C 0.225 0.121 -1.169
H -0.793 -0.340 3.769
H -0.833 1.799 -0.287
H -0.607 -2.354 0.168
H -1.855 0.399 -0.621
H 1.122 1.361 -2.694
H -1.743 0.630 2.682
C -0.403 -1.452 0.731
H 2.290 0.392 -1.792
C -1.088 -1.226 1.853
H 1.936 1.079 1.014
C -1.017 0.989 -0.992
C 0.648 -0.526 0.188
H -0.262 -0.542 -3.167
H 1.572 1.833 -1.060
C 1.042 0.500 1.212
C 0.362 0.733 2.335
H -1.307 1.428 -1.948
C 1.372 0.978 -1.704
H -0.933 -1.573 -1.908
H 1.537 -1.125 -0.049
H 0.792 -1.652 -2.288
C -0.867 -0.028 2.723
H -1.836 -1.942 2.172
H 0.710 1.498 3.019

Structure: CC(C)(C)C1C=CCC=C1

21
C7H10O4
H -0.994 3.626 -1.152
C 0.254 -0.940 2.416
C 0.518 1.688 -0.871
H 0.894 2.517 -0.281
H -2.207 -1.075 -0.481
O 1.420 -0.547 2.940
H -1.852 -2.818 -0.986
H 1.945 -0.186 2.208
H 0.859 -0.295 -1.572
O -0.608 -1.455 3.068
C -0.605 1.815 -1.580
C 1.288 0.412 -0.859
O 1.342 -0.191 0.440
C 0.087 -0.657 0.922
H 0.289 -2.727 0.204
H 2.332 0.574 -1.119
H -1.005 1.001 -2.169
C -0.378 -1.873 0.184
H -0.667 0.133 0.837
O -1.378 2.922 -1.681
C -1.536 -1.924 -0.469

Structure: C=C[C@H](OC/C=C/O)C(=O)O

21
C7H10O4
H -2.052 0.364 3.470
H 1.790 0.352 -0.914
H -0.351 1.884 -3.141
H 0.526 -3.435 -1.893
H 1.715 0.683 1.521
C 0.477 -2.561 -1.262
O 0.310 1.285 -2.769
H 0.132 -2.675 -0.245
C 0.643 0.670 1.310
O -2.293 0.798 1.520
H 0.351 0.193 3.469
H -1.799 0.830 0.685
C -1.488 0.526 2.562
C 0.793 -0.112 -0.910
C -0.156 0.877 -1.581
O -1.204 1.252 -1.121
H 1.181 -1.248 -2.751
O 0.361 -0.388 0.382
C -0.152 0.450 2.550
H 0.377 1.627 0.848
C 0.839 -1.371 -1.732

Structure: C=C[C@H](OC/C=C\O)C(=O)O

35
C11H15N5O3S
H 1.683 -2.280 -4.065
C 0.986 -0.044 -0.460
C 0.030 0.926 3.168
H 0.012 -0.288 -4.691
H 0.838 -2.996 -1.547
N -0.703 2.025 3.655
C -1.515 3.956 4.126
H -0.508 0.915 -2.356
H -0.031 -2.574 -3.783
C -0.529 3.356 3.406
N -1.757 1.827 4.494
H -1.410 -0.813 -0.035
O 1.588 0.920 -0.890
N 1.073 -0.450 0.843
H 2.146 -0.341 2.597
H 0.493 -1.216 1.148
N -0.939 -1.553 -0.551
H 1.370 0.132 -3.635
C 1.052 -2.023 -1.984
C -1.899 -2.081 -1.493
C -0.451 -0.152 -2.557
H -1.511 -2.989 -1.949
O -0.215 -0.213 3.431
N -2.240 2.987 4.774
H 2.613 0.824 1.303
O 1.008 1.369 2.379
H -1.756 4.997 4.226
C 0.473 -0.484 -3.725
C 0.816 -1.951 -3.495
C 1.801 0.302 1.793
H 2.093 -1.783 -1.766
C 0.133 -0.941 -1.341
S -2.146 -0.790 -2.774
H -2.847 -2.295 -1.009
H 0.247 3.719 2.762

Structure: O=C(OCNC(=O)[C@]12CCC[C@H]1SCN2)n1ccnn1